**Isomers, calculated (gas phase, 298.15 K)**

**C12H16O (±2 kJ/mol)**

isomer: relative enthalpy (kJ/mol)
CC(=O)C(C)(C)Cc1ccccc1: 0.0
CC(=O)CC(C)(C)c1ccccc1: 6.5
C=C(/C=C/C(C)(C)C)c1ccco1: 156.1
C=C(/C=C/c1ccco1)C(C)(C)C: 156.6
C=C(CO/C=C/C#CC)C1CCC1: 390.8
C#CC/C=C/CO[C@H](C=C)CC=C: 417.4

**C12H12FNO (±1 kJ/mol)**

NC(=O)[C@H]1C[C@@H]1/C=C/c1ccc(F)cc1: 0.0
NC(=O)[C@H]1C[C@H]1/C=C/c1ccc(F)cc1: 2.3
NC(=O)[C@H]1C[C@@H]1/C=C\c1ccc(F)cc1: 5.4
NC(=O)[C@H]1C[C@H]1/C=C\c1ccc(F)cc1: 11.7

**C10H13NO2S (±3 kJ/mol)**

CS[C@H](Nc1ccc(C)cc1)C(=O)O: 0.0
CS[C@H](CO)NC(=O)c1ccccc1: 17.7
CSc1cccc(C(=O)NCCO)c1: 19.4
N[C@H](S)C(=O)OCCc1ccccc1: 27.7
N[C@H](Cc1ccccc1)C(=O)OCS: 29.0
CSN[C@H](Cc1ccccc1)C(=O)O: 33.4
CS[C@H](N)C(=O)OCc1ccccc1: 39.3
CSCOC(=O)[C@H](N)c1ccccc1: 42.1
COc1cccc(C(=O)NCSC)c1: 51.8
COCNC(=O)c1cccc(SC)c1: 54.9
CO[C@H](NC(=O)c1ccccc1)SC: 58.2
O=C(O)[C@H](NC1CCC1)c1cccs1: 115.7

**C6H14N2O (±1.7 kJ/mol)**

CC(C)[C@H](N)CC(N)=O: 0.0
N[C@H]1CCC[C@@H](CO)N1: 78.7
NC[C@H]1CCN(CO)C1: 132.1
NN1CCC(CO)CC1: 183.1

**C12H15ClS (±3 kJ/mol)**

S[C@@H]1CC[C@@H](c2ccc(Cl)cc2)CC1: 0.0
Clc1ccccc1C[C@H]1CCCCS1: 6.8
C=C[C@H](CCl)C[C@@H](C=C)c1cccs1: 167.1

**C11H12N2O2 (±3 kJ/mol)**

N#Cc1ccc([C@H](N)CCC(=O)O)cc1: 0.0
CC(=O)OC[C@H](N)c1ccc(C#N)cc1: 29.4
COC(=O)C[C@H](N)c1ccc(C#N)cc1: 37.8
N#Cc1ccc(C/C(CCO)=N\O)cc1: 212.7
COc1ccc(C/C(CC#N)=N/O)cc1: 250.3

**C7H11ClO (±1.7 kJ/mol)**

CC(=O)C/C=C(\C)CCl: 0.0
CCC/C=C/C(=O)CCl: 16.7
OCC/C=C/[C@H]1C[C@H]1Cl: 113.1
C=CCO[C@H](C=C)CCl: 125.1
ClC[C@H]1O[C@@H]1C1CCC1: 137.4

**C4H7NO2 (±0.7 kJ/mol)**

C/N=C/CC(=O)O: 0.0
C/N=C\CC(=O)O: 15.6